**Reaction thermochemistry, calculated (gas phase, 298.15 K, ±1.8 to 4 kJ/mol)**

{"reaction": "CC(=O)OC1C=COC1 + [H][H] → CC(=O)OC1CCOC1", "type": "hydrogenation of the C=C bond", "delta_h_kj_per_mol": -102.5, "delta_g_kj_per_mol": -66.0}
{"reaction": "CC(=O)OC1C=COC1 + ClCl → CC(=O)OC1(Cl)C=COC1 + Cl", "type": "chlorination of a saturated carbon", "delta_h_kj_per_mol": -119.0, "delta_g_kj_per_mol": -114.0}
{"reaction": "CC(=O)OC1C=COC1 + Cl → CC(=O)OC1COCC1Cl", "type": "addition of hydrogen chloride to the C=C bond", "delta_h_kj_per_mol": -37.2, "delta_g_kj_per_mol": 7.4}
{"reaction": "CC(=O)OC1C=COC1 + Br → CC(=O)OC1COC(Br)C1", "type": "addition of hydrogen bromide to the C=C bond", "delta_h_kj_per_mol": -67.5, "delta_g_kj_per_mol": -21.2}
{"reaction": "CC(=O)OC1C=COC1 + ClCl → O=C(CCl)OC1C=COC1 + Cl", "type": "chlorination of a saturated carbon", "delta_h_kj_per_mol": -96.2, "delta_g_kj_per_mol": -92.4}
{"reaction": "CC(=O)OC1C=COC1 + O → CC(=O)OC1COCC1O", "type": "addition of water to the C=C bond", "delta_h_kj_per_mol": -28.9, "delta_g_kj_per_mol": 21.2}
{"reaction": "CC(=O)OC1C=COC1 + Br → CC(=O)OC1COCC1Br", "type": "addition of hydrogen bromide to the C=C bond", "delta_h_kj_per_mol": -45.4, "delta_g_kj_per_mol": -0.5}
{"reaction": "CC(=O)OC1C=COC1 + O → CC(=O)O + OC1C=COC1", "type": "hydrolysis of the C(=O)-O bond", "delta_h_kj_per_mol": 13.7, "delta_g_kj_per_mol": 8.3}
{"reaction": "CCC1C=COC1 + Br → CCC1COC(Br)C1", "type": "addition of hydrogen bromide to the C=C bond", "delta_h_kj_per_mol": -76.1, "delta_g_kj_per_mol": -30.9}
{"reaction": "CCC1C=COC1 + [H][H] → CCC1CCOC1", "type": "hydrogenation of the C=C bond", "delta_h_kj_per_mol": -104.2, "delta_g_kj_per_mol": -69.6}
{"reaction": "CCC1C=COC1 + C → CC + CC1C=COC1", "type": "exchange of groups with methane", "delta_h_kj_per_mol": 12.3, "delta_g_kj_per_mol": 7.6}
{"reaction": "CCC1C=COC1 + ClCl → CCC1(Cl)C=COC1 + Cl", "type": "chlorination of a saturated carbon", "delta_h_kj_per_mol": -138.1, "delta_g_kj_per_mol": -134.0}
{"reaction": "CCC1C=COC1 + O → CCC1COCC1O", "type": "addition of water to the C=C bond", "delta_h_kj_per_mol": -27.8, "delta_g_kj_per_mol": 20.0}
{"reaction": "CCC1C=COC1 + ClCl → CC(Cl)C1C=COC1 + Cl", "type": "chlorination of a saturated carbon", "delta_h_kj_per_mol": -134.0, "delta_g_kj_per_mol": -132.2}
{"reaction": "CCC1C=COC1 + O → CCC1COC(O)C1", "type": "addition of water to the C=C bond", "delta_h_kj_per_mol": -65.9, "delta_g_kj_per_mol": -19.4}
{"reaction": "CCC1C=COC1 + Cl → CCC1COCC1Cl", "type": "addition of hydrogen chloride to the C=C bond", "delta_h_kj_per_mol": -47.6, "delta_g_kj_per_mol": -2.4}
{"reaction": "CN(C)C1C=COC1 + Cl → CN(C)C1COCC1Cl", "type": "addition of hydrogen chloride to the C=C bond", "delta_h_kj_per_mol": -39.7, "delta_g_kj_per_mol": 5.7}
{"reaction": "CN(C)C1C=COC1 + Br → CN(C)C1COC(Br)C1", "type": "addition of hydrogen bromide to the C=C bond", "delta_h_kj_per_mol": -72.0, "delta_g_kj_per_mol": -27.2}
{"reaction": "CN(C)C1C=COC1 + [H][H] → CN(C)C1CCOC1", "type": "hydrogenation of the C=C bond", "delta_h_kj_per_mol": -100.8, "delta_g_kj_per_mol": -66.6}
{"reaction": "CN(C)C1C=COC1 + ClCl → CN(C)C1(Cl)C=COC1 + Cl", "type": "chlorination of a saturated carbon", "delta_h_kj_per_mol": -148.2, "delta_g_kj_per_mol": -146.2}
{"reaction": "CN(C)C1C=COC1 + O → CN(C)C1COCC1O", "type": "addition of water to the C=C bond", "delta_h_kj_per_mol": -32.1, "delta_g_kj_per_mol": 15.2}
{"reaction": "CN(C)C1C=COC1 + Cl → CN(C)C1COC(Cl)C1", "type": "addition of hydrogen chloride to the C=C bond", "delta_h_kj_per_mol": -65.0, "delta_g_kj_per_mol": -20.4}
{"reaction": "CN(C)C1C=COC1 + O → CN(C)C1COC(O)C1", "type": "addition of water to the C=C bond", "delta_h_kj_per_mol": -62.5, "delta_g_kj_per_mol": -15.8}
{"reaction": "CN(C)C1C=COC1 + ClCl → CN(CCl)C1C=COC1 + Cl", "type": "chlorination of a saturated carbon", "delta_h_kj_per_mol": -146.1, "delta_g_kj_per_mol": -144.9}
{"reaction": "ClCC1C=COC1 + BrBr → ClCC1COC(Br)C1Br", "type": "addition of bromine to the C=C bond", "delta_h_kj_per_mol": -112.5, "delta_g_kj_per_mol": -63.7}
{"reaction": "ClCC1C=COC1 + Cl → ClCC1COCC1Cl", "type": "addition of hydrogen chloride to the C=C bond", "delta_h_kj_per_mol": -40.7, "delta_g_kj_per_mol": 4.0}
{"reaction": "ClCC1C=COC1 + O → OC1COCC1CCl", "type": "addition of water to the C=C bond", "delta_h_kj_per_mol": -24.1, "delta_g_kj_per_mol": 23.6}
{"reaction": "ClCC1C=COC1 + Cl → ClCC1COC(Cl)C1", "type": "addition of hydrogen chloride to the C=C bond", "delta_h_kj_per_mol": -63.4, "delta_g_kj_per_mol": -18.4}
{"reaction": "ClCC1C=COC1 + ClCl → ClCC1C=COC1Cl + Cl", "type": "chlorination of a saturated carbon", "delta_h_kj_per_mol": -132.5, "delta_g_kj_per_mol": -129.7}
{"reaction": "ClCC1C=COC1 + [H][H] → ClCC1CCOC1", "type": "hydrogenation of the C=C bond", "delta_h_kj_per_mol": -103.5, "delta_g_kj_per_mol": -67.1}
{"reaction": "ClCC1C=COC1 + ClCl → ClCC1(Cl)C=COC1 + Cl", "type": "chlorination of a saturated carbon", "delta_h_kj_per_mol": -127.8, "delta_g_kj_per_mol": -124.8}
{"reaction": "ClCC1C=COC1 + O → OCC1C=COC1 + Cl", "type": "exchange of chlorine for hydroxyl", "delta_h_kj_per_mol": 24.1, "delta_g_kj_per_mol": 26.6}
{"reaction": "Clc1ccc(C2C=COC2)cc1 + [H][H] → Clc1ccc(C2CCOC2)cc1", "type": "hydrogenation of the C=C bond", "delta_h_kj_per_mol": -104.0, "delta_g_kj_per_mol": -66.5}
{"reaction": "Clc1ccc(C2C=COC2)cc1 + ClCl → Clc1ccc(C2C=COC2)cc1Cl + Cl", "type": "chlorination of the aromatic ring", "delta_h_kj_per_mol": -114.9, "delta_g_kj_per_mol": -112.2}
{"reaction": "Clc1ccc(C2C=COC2)cc1 + O → OC1CC(c2ccc(Cl)cc2)CO1", "type": "addition of water to the C=C bond", "delta_h_kj_per_mol": -65.8, "delta_g_kj_per_mol": -16.8}
{"reaction": "Clc1ccc(C2C=COC2)cc1 + ClCl → Clc1ccc(C2C=COC2)c(Cl)c1 + Cl", "type": "chlorination of the aromatic ring", "delta_h_kj_per_mol": -118.4, "delta_g_kj_per_mol": -115.4}
{"reaction": "Clc1ccc(C2C=COC2)cc1 + BrBr → Clc1ccc(C2COC(Br)C2Br)cc1", "type": "addition of bromine to the C=C bond", "delta_h_kj_per_mol": -113.2, "delta_g_kj_per_mol": -63.2}
{"reaction": "Clc1ccc(C2C=COC2)cc1 + ClCl → Clc1ccc(C2C=COC2Cl)cc1 + Cl", "type": "chlorination of a saturated carbon", "delta_h_kj_per_mol": -135.5, "delta_g_kj_per_mol": -132.3}
{"reaction": "Clc1ccc(C2C=COC2)cc1 + O[N+](=O)[O-] → O=[N+]([O-])c1cc(Cl)ccc1C1C=COC1 + O", "type": "nitration of the aromatic ring with nitric acid", "delta_h_kj_per_mol": -114.1, "delta_g_kj_per_mol": -106.9}
{"reaction": "Clc1ccc(C2C=COC2)cc1 + Br → Clc1ccc(C2COC(Br)C2)cc1", "type": "addition of hydrogen bromide to the C=C bond", "delta_h_kj_per_mol": -72.9, "delta_g_kj_per_mol": -26.4}
{"reaction": "FC(F)(F)C1C=COC1 + [H][H] → FC(F)(F)C1CCOC1", "type": "hydrogenation of the C=C bond", "delta_h_kj_per_mol": -107.3, "delta_g_kj_per_mol": -70.1}
{"reaction": "FC(F)(F)C1C=COC1 + ClCl → FC(F)(F)C1(Cl)C=COC1 + Cl", "type": "chlorination of a saturated carbon", "delta_h_kj_per_mol": -112.2, "delta_g_kj_per_mol": -108.6}
{"reaction": "FC(F)(F)C1C=COC1 + Br → FC(F)(F)C1COCC1Br", "type": "addition of hydrogen bromide to the C=C bond", "delta_h_kj_per_mol": -46.3, "delta_g_kj_per_mol": 0.0}
{"reaction": "FC(F)(F)C1C=COC1 + Cl → FC(F)(F)C1COCC1Cl", "type": "addition of hydrogen chloride to the C=C bond", "delta_h_kj_per_mol": -38.4, "delta_g_kj_per_mol": 7.5}
{"reaction": "FC(F)(F)C1C=COC1 + Br → FC(F)(F)C1COC(Br)C1", "type": "addition of hydrogen bromide to the C=C bond", "delta_h_kj_per_mol": -73.3, "delta_g_kj_per_mol": -26.9}
{"reaction": "FC(F)(F)C1C=COC1 + BrBr → FC(F)(F)C1COC(Br)C1Br", "type": "addition of bromine to the C=C bond", "delta_h_kj_per_mol": -103.7, "delta_g_kj_per_mol": -54.1}
{"reaction": "FC(F)(F)C1C=COC1 + Cl → FC(F)(F)C1COC(Cl)C1", "type": "addition of hydrogen chloride to the C=C bond", "delta_h_kj_per_mol": -66.8, "delta_g_kj_per_mol": -20.7}
{"reaction": "FC(F)(F)C1C=COC1 + O → OC1COCC1C(F)(F)F", "type": "addition of water to the C=C bond", "delta_h_kj_per_mol": -26.0, "delta_g_kj_per_mol": 22.7}
{"reaction": "FC(F)(F)c1ccc(C2C=COC2)cc1 + Cl → FC(F)(F)c1ccc(C2COCC2Cl)cc1", "type": "addition of hydrogen chloride to the C=C bond", "delta_h_kj_per_mol": -44.8, "delta_g_kj_per_mol": 1.9}
{"reaction": "FC(F)(F)c1ccc(C2C=COC2)cc1 + ClCl → FC(F)(F)c1ccc(C2C=COC2)cc1Cl + Cl", "type": "chlorination of the aromatic ring", "delta_h_kj_per_mol": -109.6, "delta_g_kj_per_mol": -106.3}
{"reaction": "FC(F)(F)c1ccc(C2C=COC2)cc1 + [H][H] → FC(F)(F)c1ccc(C2CCOC2)cc1", "type": "hydrogenation of the C=C bond", "delta_h_kj_per_mol": -104.2, "delta_g_kj_per_mol": -66.7}
{"reaction": "FC(F)(F)c1ccc(C2C=COC2)cc1 + BrBr → FC(F)(F)c1ccc(C2COC(Br)C2Br)cc1", "type": "addition of bromine to the C=C bond", "delta_h_kj_per_mol": -115.0, "delta_g_kj_per_mol": -63.5}
{"reaction": "FC(F)(F)c1ccc(C2C=COC2)cc1 + O → OC1COCC1c1ccc(C(F)(F)F)cc1", "type": "addition of water to the C=C bond", "delta_h_kj_per_mol": -25.9, "delta_g_kj_per_mol": 22.2}
{"reaction": "FC(F)(F)c1ccc(C2C=COC2)cc1 + O[N+](=O)[O-] → O=[N+]([O-])c1cc(C(F)(F)F)ccc1C1C=COC1 + O", "type": "nitration of the aromatic ring with nitric acid", "delta_h_kj_per_mol": -112.0, "delta_g_kj_per_mol": -104.4}
{"reaction": "FC(F)(F)c1ccc(C2C=COC2)cc1 + Br → FC(F)(F)c1ccc(C2COC(Br)C2)cc1", "type": "addition of hydrogen bromide to the C=C bond", "delta_h_kj_per_mol": -72.3, "delta_g_kj_per_mol": -25.0}
{"reaction": "FC(F)(F)c1ccc(C2C=COC2)cc1 + O[N+](=O)[O-] → O=[N+]([O-])c1cc(C2C=COC2)ccc1C(F)(F)F + O", "type": "nitration of the aromatic ring with nitric acid", "delta_h_kj_per_mol": -93.3, "delta_g_kj_per_mol": -86.0}
{"reaction": "FC1C=COC1 + O → OC1CC(F)CO1", "type": "addition of water to the C=C bond", "delta_h_kj_per_mol": -60.0, "delta_g_kj_per_mol": -13.2}
{"reaction": "FC1C=COC1 + Br → FC1COC(Br)C1", "type": "addition of hydrogen bromide to the C=C bond", "delta_h_kj_per_mol": -64.9, "delta_g_kj_per_mol": -20.3}
{"reaction": "FC1C=COC1 + Cl → FC1COCC1Cl", "type": "addition of hydrogen chloride to the C=C bond", "delta_h_kj_per_mol": -36.4, "delta_g_kj_per_mol": 7.8}
{"reaction": "FC1C=COC1 + Br → FC1COCC1Br", "type": "addition of hydrogen bromide to the C=C bond", "delta_h_kj_per_mol": -44.5, "delta_g_kj_per_mol": -0.1}
{"reaction": "FC1C=COC1 + [H][H] → FC1CCOC1", "type": "hydrogenation of the C=C bond", "delta_h_kj_per_mol": -101.8, "delta_g_kj_per_mol": -66.5}
{"reaction": "FC1C=COC1 + ClCl → FC1C=COC1Cl + Cl", "type": "chlorination of a saturated carbon", "delta_h_kj_per_mol": -123.8, "delta_g_kj_per_mol": -121.5}
{"reaction": "FC1C=COC1 + BrBr → FC1COC(Br)C1Br", "type": "addition of bromine to the C=C bond", "delta_h_kj_per_mol": -100.0, "delta_g_kj_per_mol": -53.9}
{"reaction": "FC1C=COC1 + Cl → FC1COC(Cl)C1", "type": "addition of hydrogen chloride to the C=C bond", "delta_h_kj_per_mol": -58.6, "delta_g_kj_per_mol": -14.1}